Bond strengths of NCC=NCN, computed (isolated molecules, 298.15 K, from a machine-learned potential, ±1.8 kJ/mol)

bond  radicals formed     bond dissociation enthalpy (kJ/mol)
C-N   [NH2] + [CH2]C=NCN  310
C-C   [CH2]N + [CH]=NCN   344
C-N   [N]=CCN + [CH2]N    293
C-N   [CH2]N=CCN + [NH2]  320
N-H   [NH]CC=NCN + [H]    419
C-H   N[CH]C=NCN + [H]    323
C-H   NC[C]=NCN + [H]     400
C-H   N[CH]N=CCN + [H]    327
N-H   [NH]CN=CCN + [H]    420